**Conformers (calculated, gas phase, atoms numbered as in the SMILES, hydrogens last, ±0.4 kJ/mol)**

NS(=O)(=O)[C@H]1[C@H](CCc2ncncn2)C[C@@H]2CC[C@@H]21

conformer	shape	relative energy (kJ/mol)
1	H20-N1-S2-O3 107°; N1-S2-C5-C6 -50°; C5-C6-C7-C8 87°; C6-C7-C8-C9 60°; C7-C8-C9-N10 -106°; hydrogen bond N1-H···N10 2.13 Å	0.00
2	H20-N1-S2-O3 129°; N1-S2-C5-C6 -63°; C5-C6-C7-C8 -179°; C6-C7-C8-C9 -62°; C7-C8-C9-N10 -79°	3.42
3	H20-N1-S2-O3 -125°; N1-S2-C5-C6 -178°; C5-C6-C7-C8 -41°; C6-C7-C8-C9 -61°; C7-C8-C9-N10 -69°	4.00
4	H20-N1-S2-O3 -4°; N1-S2-C5-C6 -64°; C5-C6-C7-C8 170°; C6-C7-C8-C9 69°; C7-C8-C9-N10 -122°	5.42
5	H20-N1-S2-O3 -128°; N1-S2-C5-C6 179°; C5-C6-C7-C8 72°; C6-C7-C8-C9 -177°; C7-C8-C9-N10 -94°	5.86

NS(=O)(=O)[C@H]1[C@H](Cl)[C@H]1/C=C/O[C@H]1CN[C@H]2S[C@@]3(F)CCC[C@]213

conformer	shape	relative energy (kJ/mol)
1	H23-N1-S2-O3 -146°; N1-S2-C5-C6 -141°; C6-C8-C9-C10 -46°; C9-C10-O11-C12 3°; C10-O11-C12-C13 160°	0.00
2	H23-N1-S2-O3 8°; N1-S2-C5-C6 90°; C6-C8-C9-C10 -153°; C9-C10-O11-C12 -6°; C10-O11-C12-C13 178°	2.64
3	H23-N1-S2-O3 -179°; N1-S2-C5-C6 87°; C6-C8-C9-C10 -153°; C9-C10-O11-C12 -5°; C10-O11-C12-C13 177°	5.00
4	H23-N1-S2-O3 -178°; N1-S2-C5-C6 -140°; C6-C8-C9-C10 -43°; C9-C10-O11-C12 3°; C10-O11-C12-C13 160°	6.51
5	H23-N1-S2-O3 136°; N1-S2-C5-C6 97°; C6-C8-C9-C10 -29°; C9-C10-O11-C12 10°; C10-O11-C12-C13 163°	9.25

NS(=O)(=O)[C@H]1[C@H](Cl)[C@H]1/C=C\O[C@H]1CN[C@H]2S[C@]3(F)CCC[C@@]213

conformer	shape	relative energy (kJ/mol)
1	H23-N1-S2-O3 175°; N1-S2-C5-C6 -134°; C6-C8-C9-C10 -159°; C9-C10-O11-C12 146°; C10-O11-C12-C13 163°	0.00
2	H23-N1-S2-O3 -121°; N1-S2-C5-C6 98°; C6-C8-C9-C10 -30°; C9-C10-O11-C12 170°; C10-O11-C12-C13 138°	1.09
3	H23-N1-S2-O3 -146°; N1-S2-C5-C6 -136°; C6-C8-C9-C10 -18°; C9-C10-O11-C12 176°; C10-O11-C12-C13 118°	1.38
4	H23-N1-S2-O3 98°; N1-S2-C5-C6 -141°; C6-C8-C9-C10 -176°; C9-C10-O11-C12 -179°; C10-O11-C12-C13 -8°	5.65
5	H23-N1-S2-O3 14°; N1-S2-C5-C6 -23°; C6-C8-C9-C10 158°; C9-C10-O11-C12 -160°; C10-O11-C12-C13 122°	16.50

NS(=O)(=O)[C@H]1[C@@H](/C=N\O)SCC[C@H]1Cl

conformer	shape	relative energy (kJ/mol)
1	H15-N1-S2-O3 -175°; N1-S2-C5-C6 -55°; C5-C6-C7-N8 -108°; C7-N8-O9-H20 -172°; S2 on C5 equatorial; C7 on C6 axial; Cl14 on C13 axial; hydrogen bond N1-H···O9 2.07 Å	0.00
2	H15-N1-S2-O3 21°; N1-S2-C5-C6 57°; C5-C6-C7-N8 -108°; C7-N8-O9-H20 -177°; S2 on C5 equatorial; C7 on C6 axial; Cl14 on C13 axial; hydrogen bond N1-H···O9 2.28 Å	11.04
3	H15-N1-S2-O3 -15°; N1-S2-C5-C6 146°; C5-C6-C7-N8 -76°; C7-N8-O9-H20 -178°; S2 on C5 axial; C7 on C6 equatorial; Cl14 on C13 equatorial	19.22
4	H15-N1-S2-O3 -8°; N1-S2-C5-C6 -178°; C5-C6-C7-N8 -115°; C7-N8-O9-H20 176°; S2 on C5 equatorial; C7 on C6 axial; Cl14 on C13 axial	23.18
5	H15-N1-S2-O3 125°; N1-S2-C5-C6 -96°; C5-C6-C7-N8 -76°; C7-N8-O9-H20 -179°; S2 on C5 axial; C7 on C6 equatorial; Cl14 on C13 equatorial	26.36

NS(=O)(=O)[C@H]1[C@@H](NNC(F)(F)F)c2[nH]nnc2N1B(O)O

conformer	shape	relative energy (kJ/mol)
1	H22-N1-S2-O3 -172°; N1-S2-C5-C6 -158°; C5-C6-N7-N8 -148°; C6-N7-N8-C9 -92°; N7-N8-C9-F10 -168°; hydrogen bond N7-H···O3 2.25 Å; hydrogen bond O20-H···N16 2.17 Å	0.00
2	H22-N1-S2-O3 -174°; N1-S2-C5-C6 -160°; C5-C6-N7-N8 174°; C6-N7-N8-C9 128°; N7-N8-C9-F10 -65°; hydrogen bond N7-H···O4 2.10 Å; hydrogen bond O21-H···N16 2.17 Å	9.20
3	H22-N1-S2-O3 -178°; N1-S2-C5-C6 -73°; C5-C6-N7-N8 -68°; C6-N7-N8-C9 -142°; N7-N8-C9-F10 -54°; hydrogen bond N8-H···O3 2.13 Å; hydrogen bond O21-H···O4 1.96 Å	11.79
4	H22-N1-S2-O3 1°; N1-S2-C5-C6 -177°; C5-C6-N7-N8 -177°; C6-N7-N8-C9 -140°; N7-N8-C9-F10 -173°; hydrogen bond N7-H···O4 2.26 Å; hydrogen bond O21-H···N16 2.20 Å	14.62
5	H22-N1-S2-O3 7°; N1-S2-C5-C6 62°; C5-C6-N7-N8 164°; C6-N7-N8-C9 93°; N7-N8-C9-F10 50°; hydrogen bond O20-H···O4 1.97 Å; hydrogen bond O21-H···N16 2.16 Å	22.56

NS(=O)(=O)[C@H]1[C@H]2CCC[C@H]2CCC[C@H]1SCn1cncn1

conformer	shape	relative energy (kJ/mol)
1	H22-N1-S2-O3 -168°; N1-S2-C5-C6 -53°; C13-C14-S15-C16 -115°; C14-S15-C16-N17 60°; S15-C16-N17-C18 -104°	0.00
2	H22-N1-S2-O3 29°; N1-S2-C5-C6 -48°; C13-C14-S15-C16 -109°; C14-S15-C16-N17 70°; S15-C16-N17-C18 86°	1.99
3	H22-N1-S2-O3 34°; N1-S2-C5-C6 -49°; C13-C14-S15-C16 -112°; C14-S15-C16-N17 58°; S15-C16-N17-C18 -105°	2.38
4	H22-N1-S2-O3 -26°; N1-S2-C5-C6 166°; C13-C14-S15-C16 -143°; C14-S15-C16-N17 59°; S15-C16-N17-C18 75°; hydrogen bond N1-H···N21 2.05 Å	4.38
5	H22-N1-S2-O3 -104°; N1-S2-C5-C6 -116°; C13-C14-S15-C16 -175°; C14-S15-C16-N17 62°; S15-C16-N17-C18 89°	11.11